# Calculated tautomers (gas phase, 298.15 K, ±2 kJ/mol)

| tautomer A | tautomer B | ΔH (A to B) (kJ/mol) | ΔG (A to B) (kJ/mol) |
| --- | --- | --- | --- |
| C=Cc1ccc[nH]c1=N | C=Cc1cccnc1N | -58 | -57 |
| CC=C1C=CC=NC1=N | C=Cc1cccnc1N | -92 | -89 |
| N=C(O)n1ncnn1 | NC(=O)n1ncnn1 | -66 | -68 |
| C#CCOC(O)=CC=C | C#CCOC(=O)CC=C | -84 | -86 |
| COC(=O)C(O)=C(O)COC(C)=O | COC(=O)C(O)C(=O)COC(C)=O | -15 | -14 |
| C=C(O)OCC(=O)C(=O)C(O)OC | COC(=O)C(O)C(=O)COC(C)=O | -200 | -201 |
| C=C(O)OCC(=O)C(O)C(=O)OC | COC(=O)C(O)C(=O)COC(C)=O | -112 | -116 |
| COC(=O)C(=O)C(O)COC(C)=O | COC(=O)C(O)C(=O)COC(C)=O | -18 | -20 |